# Bond lengths and angles of CO/C=C(/O)CC1CCC1 (computed, gas phase, atoms numbered as in the SMILES, hydrogens last)

bond: length (Å)
- C1-O2: 1.417
- O2-C3: 1.372
- C3=C4: 1.335
- C4-O5: 1.373
- C4-C6: 1.489
- C6-C7: 1.519
- C7-C8: 1.545
- C8-C9: 1.544
- C9-C10: 1.545
- C10-C7: 1.546
- C1-H11: 1.086
- C1-H12: 1.093
- C1-H13: 1.092
- C3-H14: 1.088
- O5-H15: 0.960
- C6-H16: 1.093
- C6-H17: 1.089
- C7-H18: 1.091
- C8-H19: 1.091
- C8-H20: 1.088
- C9-H21: 1.087
- C9-H22: 1.089
- C10-H23: 1.091
- C10-H24: 1.088

angle: value (degrees)
- C1-O2-C3: 112.2
- O2-C3-C4: 121.6
- C3-C4-O5: 122.2
- C3-C4-C6: 125.3
- O5-C4-C6: 112.4
- C4-C6-C7: 111.9
- C6-C7-C8: 118.3
- C6-C7-C10: 118.1
- C8-C7-C10: 88.2
- C7-C8-C9: 88.3
- C8-C9-C10: 88.3
- C9-C10-C7: 88.2